Enthalpies of isomers of C5H8N2O2 (computed, gas phase, 298.15 K, ±0.8 kJ/mol)

isomer: ΔH relative to the lowest isomer listed (kJ/mol)
- CC(=O)/C=N\CC(N)=O: 21
- CC(=O)/C=N/CC(N)=O: 0